Reaction enthalpies from bond strengths (calculated, isolated molecules, 298.15 K, bond dissociation enthalpies in kJ/mol, machine-learned potential, ±2 kJ/mol)

COC=C=Cc1ccccc1 + N (ammonia) → CON + C=C=Cc1ccccc1; broken O-C in COC=C=Cc1ccccc1 295.3, N-H in N (ammonia) 448.6; formed O-N in CON 231.3, C-H in C=C=Cc1ccccc1 351.8; ΔH 743.9 - 583.1 = 160.8 kJ/mol